Acidities, computed (gas phase, 298.15 K, ±0.5 kcal/mol)

CC(=O)NC1CCCCC1C#N:

ion formed               atom  deprotonation enthalpy (kcal/mol)
CC(=O)[N-]C1CCCCC1C#N    N     347.2
CC(=O)NC1CCCC[C-]1C#N    C     364.6
[CH2-]C(=O)NC1CCCCC1C#N  C     367.7

OB(O)c1ccoc1:

ion formed       atom  deprotonation enthalpy (kcal/mol)
[O-]B(O)c1ccoc1  O     353.3

CC(C)(C)N1CCC(C=O)C1:

ion formed               atom  deprotonation enthalpy (kcal/mol)
CC(C)(C)N1CC[C-](C=O)C1  C     362.9